Computed molecules in contact (isolated molecules, best geometry found, against the relaxed molecules far apart, ±0.1 kcal/mol):

pair: energy gained on contact (kcal/mol)
[SiH3]OCC1CC1 with CNC: 4.0
CCCOC with c1ccsc1: 3.2